Computed positions (Å) and forces (eV/Å, ±0.009), distorted molecules. Atoms in the order of the SMILES, hydrogens last

**CC(C)COC(=O)OCN(C)C**

Energy above the relaxed shape: 8.831 eV

Positions:
C1 3.354 -2.081 -1.016
C2 1.891 -1.469 -0.562
C3 0.968 -2.605 -0.031
C4 1.180 -0.879 -1.808
O5 -0.014 -0.476 -1.482
C6 -0.366 0.716 -1.098
O7 0.684 1.575 -1.007
O8 -1.417 0.941 -0.830
C9 -1.764 2.222 -0.204
N10 -2.188 2.180 1.237
C11 -0.970 1.680 2.051
C12 -3.195 1.134 1.367
H13 3.580 -2.259 -0.034
H14 3.376 -2.682 -1.599
H15 3.798 -1.121 -1.277
H16 1.993 -0.799 0.075
H17 -0.055 -2.545 0.237
H18 1.699 -2.885 0.838
H19 1.023 -3.536 -0.667
H20 1.164 -1.736 -2.520
H21 1.908 -0.014 -2.068
H22 -2.699 2.623 -0.535
H23 -1.132 3.170 -0.341
H24 -1.291 1.739 3.097
H25 -0.607 0.685 1.805
H26 -0.228 2.415 1.939
H27 -3.381 1.326 2.571
H28 -4.188 1.733 0.843
H29 -3.051 0.173 1.192

Forces:
C1 -3.795 16.279 12.523
C2 -2.474 -7.523 -8.410
C3 4.449 -2.197 0.967
C4 7.064 -0.214 -0.079
O5 -6.625 -0.814 0.067
C6 23.614 1.749 -3.434
O7 -4.330 -2.627 -0.131
O8 -17.179 3.796 4.408
C9 -1.212 3.671 2.201
N10 4.168 -3.267 -1.643
C11 -2.121 0.984 0.343
C12 -4.855 8.652 4.060
H13 1.932 -1.411 1.958
H14 0.239 -13.181 -12.426
H15 0.741 -0.479 -0.385
H16 1.275 6.030 5.842
H17 -0.709 1.006 0.522
H18 -2.147 -0.211 -0.586
H19 0.083 1.080 0.177
H20 -0.361 1.069 -0.019
H21 -1.640 -1.237 -0.515
H22 -0.705 -0.915 -1.704
H23 0.372 -2.509 -0.084
H24 0.101 -0.377 -0.155
H25 -0.152 -0.035 -0.175
H26 1.212 0.669 -0.350
H27 -0.257 -1.263 -2.831
H28 2.362 -2.582 1.232
H29 0.951 -4.144 -1.372

**O=C(O)[C@H](CBr)Cc1ccccc1**

Energy above the relaxed shape: 0.283 eV

Positions:
O1 -3.230 0.562 1.723
C2 -2.418 1.385 1.263
O3 -2.547 2.721 1.360
C4 -1.111 0.990 0.658
C5 -0.837 1.725 -0.662
Br6 -2.224 1.262 -1.953
C7 -0.926 -0.500 0.528
C8 0.399 -0.950 0.028
C9 0.599 -1.343 -1.304
C10 1.856 -1.690 -1.795
C11 2.952 -1.632 -0.944
C12 2.804 -1.258 0.401
C13 1.539 -0.907 0.884
H14 -3.374 2.868 1.741
H15 -0.305 1.354 1.304
H16 -0.901 2.811 -0.544
H17 0.112 1.438 -1.096
H18 -1.729 -0.892 -0.138
H19 -1.161 -0.929 1.495
H20 -0.279 -1.407 -1.960
H21 1.957 -2.018 -2.798
H22 3.910 -1.894 -1.313
H23 3.657 -1.199 1.068
H24 1.413 -0.610 1.913

Forces:
O1 1.621 2.355 -1.160
C2 -1.363 -2.184 1.451
O3 1.804 -0.807 -1.054
C4 1.326 0.655 -0.918
C5 -0.588 0.369 0.283
Br6 0.069 0.077 -0.160
C7 -1.642 -1.027 -0.353
C8 1.601 0.205 0.173
C9 -0.803 -0.034 0.048
C10 -0.235 0.269 1.133
C11 -0.420 0.140 0.603
C12 -0.558 0.239 -0.245
C13 -0.424 -0.238 -0.983
H14 -2.237 0.537 1.073
H15 -0.166 0.164 0.293
H16 0.051 -0.384 -0.043
H17 0.023 -0.083 -0.003
H18 0.526 0.261 0.339
H19 0.157 -0.188 0.231
H20 0.405 0.097 0.242
H21 0.141 -0.154 -0.697
H22 0.756 -0.190 -0.244
H23 -0.044 -0.114 -0.168
H24 -0.001 0.035 0.161

**O=C[C@H](/C=C\C1CC1)c1ccccc1**

Energy above the relaxed shape: 0.642 eV

Positions:
O1 -2.004 -2.995 1.303
C2 -1.735 -1.798 1.549
C3 -1.128 -0.869 0.469
C4 -0.994 -1.534 -0.878
C5 -0.585 -0.844 -1.957
C6 -0.204 0.552 -1.999
C7 -0.624 1.490 -3.109
C8 -1.199 1.664 -1.726
C9 0.187 -0.380 1.073
C10 1.340 -1.142 0.996
C11 2.564 -0.748 1.563
C12 2.560 0.565 2.137
C13 1.434 1.334 2.233
C14 0.217 0.898 1.684
H15 -1.830 -1.362 2.552
H16 -1.771 -0.039 0.433
H17 -1.282 -2.558 -0.894
H18 -0.533 -1.363 -2.904
H19 0.837 0.760 -1.550
H20 0.091 2.220 -3.425
H21 -1.261 1.026 -3.880
H22 -2.245 1.298 -1.572
H23 -0.915 2.526 -1.141
H24 1.307 -2.119 0.550
H25 3.393 -1.298 1.499
H26 3.497 0.925 2.574
H27 1.504 2.305 2.711
H28 -0.655 1.516 1.715

Forces:
O1 0.457 2.973 1.027
C2 0.033 -2.850 -1.873
C3 0.910 -1.553 1.052
C4 0.065 1.265 0.286
C5 -0.643 -1.384 -0.138
C6 2.173 2.060 1.199
C7 -0.530 -1.032 0.094
C8 -1.229 -0.916 -0.058
C9 -0.610 1.432 -0.037
C10 1.116 -0.698 0.605
C11 -4.614 4.185 0.170
C12 1.789 -1.780 0.154
C13 -1.006 0.499 -0.238
C14 1.205 -1.258 -0.123
H15 -0.164 -0.082 0.043
H16 -0.906 1.309 -0.237
H17 -0.032 -0.622 -0.322
H18 0.020 -0.251 -0.098
H19 -1.614 -0.315 -0.792
H20 0.178 0.166 -0.281
H21 0.366 0.538 0.425
H22 1.001 0.571 -0.176
H23 0.073 -0.055 0.009
H24 -0.224 -0.232 -0.296
H25 3.039 -2.088 -0.172
H26 -0.370 -0.021 -0.176
H27 -0.087 -0.065 -0.073
H28 -0.398 0.207 0.022

**O=C=NCC=O**

Energy above the relaxed shape: 0.591 eV

Positions:
O1 -2.348 -1.155 -1.063
C2 -1.391 -0.582 -1.067
N3 -0.286 0.035 -1.216
C4 0.706 0.481 -0.301
C5 0.394 0.105 1.098
O6 -0.582 -0.560 1.500
H7 0.760 1.488 -0.359
H8 1.706 0.004 -0.523
H9 1.158 0.414 1.782

Forces:
O1 -4.667 -2.535 -0.347
C2 8.590 4.450 0.488
N3 -3.790 -2.003 -0.866
C4 -0.458 -4.001 -0.030
C5 -2.166 -1.891 1.335
O6 2.197 1.696 -1.338
H7 0.644 3.344 -0.173
H8 -0.886 0.634 0.050
H9 0.536 0.307 0.883

**N#Cc1ccc(C(=O)CC(N)=O)cc1**

Energy above the relaxed shape: 4.326 eV

Positions:
N1 4.774 -1.355 -2.260
C2 3.813 -0.902 -1.781
C3 2.578 -0.542 -1.226
C4 1.545 -1.278 -1.142
C5 0.213 -0.874 -0.752
C6 0.160 0.539 -0.266
C7 -0.988 1.121 0.250
O8 -1.162 2.166 0.908
C9 -2.240 0.360 0.004
C10 -2.357 -0.641 1.340
N11 -2.736 -0.119 2.488
O12 -2.473 -1.885 1.190
C13 1.298 1.397 -0.420
C14 2.365 0.981 -0.989
H15 1.419 -2.364 -1.485
H16 -0.593 -1.509 -0.597
H17 -2.396 -0.190 -0.695
H18 -3.221 1.046 0.179
H19 -2.491 -0.581 3.421
H20 -2.465 0.930 2.691
H21 1.315 2.373 -0.210
H22 3.289 1.594 -1.024

Forces:
N1 -0.440 0.568 0.317
C2 1.318 -1.460 -0.611
C3 2.819 7.623 -0.429
C4 -7.355 -6.468 -0.407
C5 3.156 5.877 1.754
C6 2.903 -2.823 -1.889
C7 -4.606 1.908 1.085
O8 1.746 -0.994 -0.673
C9 -1.829 6.008 11.466
C10 -1.626 -3.523 -3.186
N11 1.695 4.589 4.988
O12 1.288 2.473 -0.360
C13 -3.609 -2.217 0.411
C14 6.247 -4.699 -1.245
H15 1.361 1.430 0.525
H16 -1.150 -1.199 -0.043
H17 -1.149 -6.425 -8.452
H18 2.537 -1.318 -0.543
H19 -0.739 -0.022 -2.350
H20 -0.836 -2.517 -1.232
H21 -0.893 3.568 1.247
H22 -0.841 -0.383 -0.374

**CC(=O)c1ccc([S@](C)=O)s1**

Energy above the relaxed shape: 1.711 eV

Positions:
C1 -2.704 -1.447 1.960
C2 -1.519 -1.830 1.113
O3 -1.111 -2.973 1.044
C4 -0.856 -0.755 0.355
C5 -1.154 0.584 0.295
C6 -0.275 1.304 -0.551
C7 0.676 0.484 -1.098
S8 1.879 1.066 -2.274
C9 3.065 0.651 -1.081
O10 1.701 2.532 -2.332
S11 0.506 -1.154 -0.624
H12 -2.414 -0.699 2.697
H13 -3.078 -2.333 2.462
H14 -3.488 -1.016 1.339
H15 -1.973 1.032 0.835
H16 -0.316 2.361 -0.764
H17 3.396 -0.316 -1.053
H18 3.221 1.320 -0.330
H19 4.187 1.090 -1.822

Forces:
C1 0.008 -0.003 -0.003
C2 0.019 0.035 -0.010
O3 0.006 -0.020 0.003
C4 -0.056 0.005 0.046
C5 0.017 -0.013 0.064
C6 -0.022 -0.053 0.009
C7 -1.112 0.145 -0.395
S8 -1.202 -0.126 0.301
C9 5.206 2.788 -5.101
O10 0.281 -0.327 0.075
S11 -0.053 -0.045 -0.016
H12 -0.001 0.001 0.008
H13 -0.002 -0.005 0.001
H14 -0.006 0.002 -0.007
H15 0.003 -0.006 0.014
H16 -0.023 -0.014 -0.021
H17 0.060 -2.644 0.619
H18 -0.406 1.342 2.580
H19 -2.712 -1.063 1.834

**COC(=O)CC(=O)/N=C/B(O)O**

Energy above the relaxed shape: 1.129 eV

Positions:
C1 0.729 2.496 -0.815
O2 1.026 1.381 0.149
C3 1.847 0.524 -0.345
O4 2.335 0.461 -1.407
C5 2.041 -0.555 0.730
C6 0.788 -1.037 1.293
O7 0.576 -1.169 2.487
N8 -0.298 -1.330 0.403
C9 -1.379 -0.766 0.576
B10 -2.578 -1.257 -0.479
O11 -2.203 -2.072 -1.407
O12 -3.758 -0.708 -0.373
H13 1.754 2.971 -1.055
H14 0.336 2.110 -1.686
H15 0.107 3.159 -0.301
H16 2.458 -1.457 0.192
H17 2.714 -0.249 1.484
H18 -1.514 -0.107 1.403
H19 -1.335 -2.367 -1.422
H20 -3.940 -0.174 0.335

Forces:
C1 4.051 -0.139 1.604
O2 -1.776 3.320 -0.899
C3 0.096 -2.976 2.820
O4 1.042 0.633 -2.716
C5 0.853 -1.659 -2.554
C6 -2.670 0.251 2.007
O7 0.666 -0.110 -0.483
N8 4.158 -1.341 -0.894
C9 -3.576 -0.267 -0.952
B10 3.039 1.953 3.056
O11 -2.545 -1.073 -2.324
O12 -2.041 -1.403 -2.823
H13 -1.815 -0.582 0.338
H14 -0.980 -0.873 -1.711
H15 -0.895 0.824 0.683
H16 -0.051 1.001 0.496
H17 0.570 0.322 0.861
H18 -0.141 0.871 0.727
H19 2.386 -0.531 0.353
H20 -0.375 1.780 2.409

**O=CN1C[C@H]1[C@H]1CO1**

Energy above the relaxed shape: 0.206 eV

Positions:
O1 -0.630 -3.120 0.645
C2 -0.400 -2.259 -0.143
N3 0.085 -0.978 0.234
C4 -0.408 -0.309 1.434
C5 -0.704 0.183 0.072
C6 -0.080 1.413 -0.489
C7 1.373 1.423 -0.760
O8 0.458 1.341 -1.837
H9 -0.488 -2.338 -1.205
H10 0.418 0.183 2.004
H11 -1.147 -0.810 1.987
H12 -1.725 0.036 -0.307
H13 -0.543 2.382 -0.290
H14 1.926 2.387 -0.726
H15 1.989 0.512 -0.590

Forces:
O1 -0.195 -0.888 0.424
C2 0.385 1.818 0.912
N3 0.416 -1.272 -0.036
C4 2.126 0.598 0.043
C5 -1.478 1.105 -1.112
C6 1.340 0.286 -0.293
C7 0.932 0.362 0.184
O8 -0.619 -0.372 0.256
H9 -0.079 -0.242 -0.977
H10 -1.016 -0.405 -0.471
H11 -0.848 -0.479 0.576
H12 0.257 -0.073 0.321
H13 -0.081 -0.425 0.099
H14 -0.448 -0.775 0.117
H15 -0.691 0.760 -0.040